Bonds broken and formed, calculated (gas phase, 298.15 K, bond dissociation enthalpies in kJ/mol, from a machine-learned potential, ±2 kJ/mol)

(4-nitrophenyl)cyclopentane, O=[N+]([O-])c1ccc(C2CCCC2)cc1 + ammonia, N -> NC1CCCC1c1ccc([N+](=O)[O-])cc1 + hydrogen, [H][H]: ΔH 62.9 kJ/mol
  broken: C-H in (4-nitrophenyl)cyclopentane, O=[N+]([O-])c1ccc(C2CCCC2)cc1 402.1, N-H in ammonia, N 448.6
  formed: C-N in NC1CCCC1c1ccc([N+](=O)[O-])cc1 352.4, H-H in hydrogen, [H][H] 435.4

OB(O)C1CCC(C2CCC2)C1 + chloromethane, CCl -> methylcyclobutane, CC1CCC1 + OB(O)C1CCC(Cl)C1: ΔH -14.4 kJ/mol
  broken: C-C in OB(O)C1CCC(C2CCC2)C1 363.6, C-Cl in chloromethane, CCl 349.7
  formed: C-C in methylcyclobutane, CC1CCC1 378.5, C-Cl in OB(O)C1CCC(Cl)C1 349.2